Calculated conformers (gas phase, atoms numbered as in the SMILES, hydrogens last, from a machine-learned potential, ±0.1 kcal/mol):

C#C[C@](C)(C#N)c1n[nH]c(S(N)(=O)=O)n1

conformer	shape	energy above the lowest (kcal/mol)
1	C2-C3-C7-N8 -120°; N9-C10-S11-N12 -132°; C10-S11-N12-H21 -68°	0.00
2	C2-C3-C7-N8 -1°; N9-C10-S11-N12 127°; C10-S11-N12-H21 -67°	0.00
3	C2-C3-C7-N8 114°; N9-C10-S11-N12 -126°; C10-S11-N12-H21 -69°	0.38
4	C2-C3-C7-N8 -119°; N9-C10-S11-N12 -120°; C10-S11-N12-H21 -108°	1.28
5	C2-C3-C7-N8 -114°; N9-C10-S11-N12 122°; C10-S11-N12-H21 109°	1.70

C#C[C@](C)(C(=O)NC)[C@H]1NC[C@](Br)(NO)[C@@]1(Cl)C#CC(F)F

conformer	shape	energy above the lowest (kcal/mol)
1	C2-C3-C5-O6 112°; C3-C5-N7-C8 178°; C2-C3-C9-N10 62°; C11-C12-N14-O15 65°; C12-N14-O15-H36 56°; hydrogen bond N7-H···N10 2.02 Å	0.00
2	C2-C3-C5-O6 -171°; C3-C5-N7-C8 -176°; C2-C3-C9-N10 -51°; C11-C12-N14-O15 68°; C12-N14-O15-H36 -131°	3.33
3	C2-C3-C5-O6 -169°; C3-C5-N7-C8 -177°; C2-C3-C9-N10 -58°; C11-C12-N14-O15 178°; C12-N14-O15-H36 -52°	3.69
4	C2-C3-C5-O6 -167°; C3-C5-N7-C8 -177°; C2-C3-C9-N10 -57°; C11-C12-N14-O15 43°; C12-N14-O15-H36 112°	3.95
5	C2-C3-C5-O6 101°; C3-C5-N7-C8 -177°; C2-C3-C9-N10 55°; C11-C12-N14-O15 61°; C12-N14-O15-H36 54°; hydrogen bond N7-H···N10 2.03 Å	6.82

C#C[C@](C)(C(=O)NC)[C@H]1NC[C@@](Br)(NO)[C@@]1(Cl)C#CC(F)F

conformer	shape	energy above the lowest (kcal/mol)
1	C2-C3-C5-O6 -166°; C3-C5-N7-C8 -178°; C2-C3-C9-N10 -57°; C11-C12-N14-O15 -64°; C12-N14-O15-H36 -54°	0.00
2	C2-C3-C5-O6 -174°; C3-C5-N7-C8 -176°; C2-C3-C9-N10 -50°; C11-C12-N14-O15 -62°; C12-N14-O15-H36 -55°	3.00
3	C2-C3-C5-O6 -87°; C3-C5-N7-C8 -177°; C2-C3-C9-N10 50°; C11-C12-N14-O15 -48°; C12-N14-O15-H36 -108°; hydrogen bond N10-H···O6 2.14 Å; hydrogen bond N14-H···O6 1.97 Å	5.06
4	C2-C3-C5-O6 138°; C3-C5-N7-C8 174°; C2-C3-C9-N10 68°; C11-C12-N14-O15 -59°; C12-N14-O15-H36 -55°	6.18
5	C2-C3-C5-O6 139°; C3-C5-N7-C8 175°; C2-C3-C9-N10 69°; C11-C12-N14-O15 -60°; C12-N14-O15-H36 126°	6.71

C#CC(C)(C)[C@H]1[C@H](NN)CCCC[C@]1(C)C#N

conformer	shape	energy above the lowest (kcal/mol)
1	C2-C3-C6-C7 -92°; C6-C7-N8-N9 68°; C7-N8-N9-H28 102°	0.00
2	C2-C3-C6-C7 -53°; C6-C7-N8-N9 167°; C7-N8-N9-H28 -82°	0.10
3	C2-C3-C6-C7 -177°; C6-C7-N8-N9 169°; C7-N8-N9-H28 90°	0.49
4	C2-C3-C6-C7 157°; C6-C7-N8-N9 160°; C7-N8-N9-H28 -86°	1.50
5	C2-C3-C6-C7 160°; C6-C7-N8-N9 -68°; C7-N8-N9-H28 -86°	2.04

C#CC(C)(C)[C@H]1[C@@H](NN)CCCC[C@]1(C)C#N

conformer	shape	energy above the lowest (kcal/mol)
1	C2-C3-C6-C7 -52°; C6-C7-N8-N9 -167°; C7-N8-N9-H28 32°	0.00
2	C2-C3-C6-C7 63°; C6-C7-N8-N9 -167°; C7-N8-N9-H28 29°	1.85
3	C2-C3-C6-C7 -171°; C6-C7-N8-N9 -166°; C7-N8-N9-H28 30°	2.39
4	C2-C3-C6-C7 63°; C6-C7-N8-N9 -170°; C7-N8-N9-H28 -160°	2.86

C#CC(C)(C)[C@H]1[C@@H](NN)CCCC[C@@]1(C)C#N

conformer	shape	energy above the lowest (kcal/mol)
1	C2-C3-C6-C7 147°; C6-C7-N8-N9 -167°; C7-N8-N9-H28 -88°	0.00
2	C2-C3-C6-C7 -93°; C6-C7-N8-N9 -170°; C7-N8-N9-H28 -89°	0.61
3	C2-C3-C6-C7 -81°; C6-C7-N8-N9 -72°; C7-N8-N9-H28 -28°	1.52
4	C2-C3-C6-C7 -81°; C6-C7-N8-N9 -158°; C7-N8-N9-H28 -89°	1.85
5	C2-C3-C6-C7 -165°; C6-C7-N8-N9 -160°; C7-N8-N9-H28 -89°	2.01